Computed conformers of O=C(/C=C(\O)C(F)F)CCF (isolated molecules, atoms numbered as in the SMILES, hydrogens last, ±0.4 kJ/mol):

| conformer | shape | ΔE (kJ/mol) |
| --- | --- | --- |
| 1 | O1-C2-C3-C4 1°; C3-C4-O5-H13 0°; C3-C4-C6-F7 9°; O1-C2-C9-C10 1°; C2-C9-C10-F11 -179°; hydrogen bond O5-H···O1 1.68 Å | 0.0 |
| 2 | O1-C2-C3-C4 0°; C3-C4-O5-H13 1°; C3-C4-C6-F7 7°; O1-C2-C9-C10 34°; C2-C9-C10-F11 68°; hydrogen bond O5-H···O1 1.67 Å | 0.2 |
| 3 | O1-C2-C3-C4 -1°; C3-C4-O5-H13 1°; C3-C4-C6-F7 7°; O1-C2-C9-C10 120°; C2-C9-C10-F11 -60°; hydrogen bond O5-H···O1 1.67 Å | 4.2 |
| 4 | O1-C2-C3-C4 0°; C3-C4-O5-H13 0°; C3-C4-C6-F7 121°; O1-C2-C9-C10 1°; C2-C9-C10-F11 179°; hydrogen bond O5-H···O1 1.70 Å | 5.6 |